## Tautomers (computed, gas phase, 298.15 K, ±1.2 to 3 kJ/mol)

tautomer A,tautomer B,ΔH (A to B) (kJ/mol),ΔG (A to B) (kJ/mol),B at equilibrium (%)
CC(=O)OCC1CCC1,C=C(O)OCC1CCC1,106.8,108.9,<1
C#CC(N)C(=O)NCS(C)(=O)=O,C#CC(=N)C(O)NCS(C)(=O)=O,83.2,82.9,<1
C#CC(N)C(=O)NCS(C)(=O)=O,C#CC(N)C(O)=NCS(C)(=O)=O,54.7,57.0,<1
C#CC(N)C(=O)NCS(C)(=O)=O,C#CC(N)=C(O)NCS(C)(=O)=O,53.1,54.3,<1
S=CCC1CO1,SC=CC1CO1,-7.3,-8.2,97
O=[N+]([O-])C1CCCS1,[O-][N+](O)=C1CCCS1,40.3,39.3,<1
O=[N+]([O-])C1CCCS1,[O-][NH+](O)C1=CCCS1,146.6,144.1,<1
CN(C)c1nc(C(C)(C)C)c[nH]1,CN(C)c1ncc(C(C)(C)C)[nH]1,6.3,5.9,9
CCC(=O)C=C(C)O,CC=C(O)CC(C)=O,50.9,48.3,<1
CCC(=O)C=C(C)O,C=C(O)CC(O)=CC,103.2,101.5,<1
CCC(=O)C=C(C)O,CCC(=O)CC(C)=O,14.0,9.4,2
O=C(CF)Nc1ccccc1,OC(=CF)Nc1ccccc1,115.8,115.2,<1
O=C(CF)Nc1ccccc1,OC(CF)=Nc1ccccc1,63.0,61.6,<1
CSCS(=O)(=O)NCC(N)=O,CSCS(=O)(=O)NCC(=N)O,52.7,52.6,<1
CSCS(=O)(=O)NCC(N)=O,CSCS(=O)(=O)NC=C(N)O,86.8,87.7,<1
CC(C)(C)c1nc2ccc(C(=O)O)cc2[nH]1,CC(C)(C)C1=Nc2cc(=C(O)O)ccc2=N1,172.5,171.9,<1
CC(C)(C)c1nc2ccc(C(=O)O)cc2[nH]1,CC(C)(C)C1=NC2=CC(C(=O)O)C=CC2=N1,152.0,150.4,<1
CC(C)(C)c1nc2ccc(C(=O)O)cc2[nH]1,CC(C)(C)c1nc2cc(C(=O)O)ccc2[nH]1,0.3,0.4,46
CNS(=O)(=O)CC(=O)O,CNS(=O)(=O)C=C(O)O,59.1,61.6,<1
CC(=O)OCOC(=O)NCC(N)=O,C=C(O)OCOC(O)=NCC(=N)O,237.3,244.9,<1
CC(=O)OCOC(=O)NCC(N)=O,C=C(O)OCOC(=O)NC=C(N)O,202.3,204.4,<1
CC(=O)OCOC(=O)NCC(N)=O,C=C(O)OCOC(O)=NC=C(N)O,262.7,266.0,<1
CC(=O)OCOC(=O)NCC(N)=O,CC(=O)OCOC(O)=NCC(N)=O,78.4,79.6,<1
Cc1ccc(CC(CC=O)OC(F)(F)F)cc1,Cc1ccc(CC(C=CO)OC(F)(F)F)cc1,33.8,35.9,<1